# Enthalpies of isomers, computed (gas phase, 298.15 K)

## C17H20ClF2NO (±0.3 kcal/mol)

isomer,ΔH relative to the lowest isomer listed (kcal/mol)
C=Cc1c(C)cccc1C(=O)N[C@@H]1CCC[C@@](Cl)(C(F)F)C1,1.0
C=Cc1c(C)cccc1C(=O)N[C@@H]1CCC[C@](Cl)(C(F)F)C1,0.0

## C6H6N2O3 (±0.2 kcal/mol)

isomer,ΔH relative to the lowest isomer listed (kcal/mol)
CC#C/C=N\C(=O)C[N+](=O)[O-],0.0
CC#C/C=N/C(=O)C[N+](=O)[O-],0.2

## C12H23Br (±0.2 kcal/mol)

isomer,ΔH relative to the lowest isomer listed (kcal/mol)
CC[C@@H]1C[C@H](Br)CC[C@H]1C(C)(C)C,1.3
CC[C@@H]1C[C@@H](Br)CC[C@H]1C(C)(C)C,1.5
CC[C@@H]1C[C@@H](Br)CC[C@@H]1C(C)(C)C,0.0
CC[C@@H]1C[C@H](Br)CC[C@@H]1C(C)(C)C,1.9

## C9H9BrN2O2 (±0.6 kcal/mol)

isomer,ΔH relative to the lowest isomer listed (kcal/mol)
NC(=O)CC(=O)Nc1cccc(Br)c1,0.0
NC(=O)c1cccc(C(=O)NCBr)c1,1.3
NC(=O)CNC(=O)c1cccc(Br)c1,2.4
NC(=O)[C@@H](Br)NC(=O)c1ccccc1,1.1
Nc1ccc(/C=N/OC(=O)CBr)cc1,56.9
C/N=C(\Br)Cc1ccc([N+](=O)[O-])cc1,93.7
NC(=O)c1cccc(NC(=O)CBr)c1,1.2
C/N=C(\CBr)c1ccc([N+](=O)[O-])cc1,99.7

## C18H20N4O (±0.3 kcal/mol)

isomer,ΔH relative to the lowest isomer listed (kcal/mol)
c1ccc2cc(NC[C@@H]3CC[C@H](Oc4nc[nH]n4)C3)ccc2c1,0.0
c1ccc2cc(NC[C@@H]3CC[C@@H](Oc4nc[nH]n4)C3)ccc2c1,0.9

## C7H8FNO (±0.2 kcal/mol)

isomer,ΔH relative to the lowest isomer listed (kcal/mol)
N#CC/C=C\[C@@H](C=O)CF,1.8
N#CC/C=C/[C@@H](C=O)CF,0.0

## C9H14O3 (±0.2 kcal/mol)

isomer,ΔH relative to the lowest isomer listed (kcal/mol)
COC(=O)[C@@]12CCC[C@@H]1CCO2,0.0
COC(=O)[C@@]12CCC[C@H]1CCO2,14.5

## C16H22OS (±0.3 kcal/mol)

isomer,ΔH relative to the lowest isomer listed (kcal/mol)
O[C@@H](c1ccccc1)[C@@H]1CC[C@@H]2CCC[C@H]2CS1,0.0
O[C@@H](c1ccccc1)[C@@H]1CC[C@H]2CCC[C@H]2CS1,2.1
O[C@@H](c1ccccc1)[C@@H]1CC[C@@H]2CCC[C@@H]2CS1,2.0
O[C@@H](c1ccccc1)[C@@H]1CC[C@H]2CCC[C@@H]2CS1,1.5